## Geometry (calculated, isolated molecules, Å, at the energy minimum)

15
C5H7FO2
C 0.09 0.71 -0.69
C 0.12 -1.96 0.78
F -1.05 2.83 -0.65
H -0.69 1.43 1.21
C -0.32 -0.63 1.35
H -0.87 1.70 -2.31
H -0.67 -0.63 2.38
C -0.29 1.98 -1.42
O 1.51 -2.02 0.56
H 0.61 2.50 -1.73
H -0.43 -2.15 -0.15
H 1.67 -1.44 -0.20
O 0.74 -0.11 -1.32
H -0.11 -2.75 1.48
C -0.32 0.55 0.71
SMILES: O=C(/C=C\CO)CF

22
C10H9ClO2
C 0.23 1.25 3.03
H -0.79 -0.21 -4.50
H -1.15 0.73 -3.04
H 0.10 -1.99 -3.20
O 0.46 1.36 -1.12
H -0.92 -1.93 3.35
H 0.98 1.38 -3.05
H 0.46 2.11 3.64
C 0.11 0.16 0.87
O 0.73 0.96 -3.89
C 0.30 0.26 -0.60
C 0.32 -0.98 -1.40
C -0.36 -1.00 1.49
C -0.38 0.15 -3.56
C -0.54 -1.04 2.87
C 0.40 1.29 1.65
H 0.60 -1.89 -0.88
Cl -0.45 0.03 5.34
H -0.61 -1.87 0.90
C -0.24 0.08 3.62
C 0.03 -1.03 -2.70
H 0.75 2.18 1.16
SMILES: O=C(/C=C\CO)c1ccc(Cl)cc1

22
C10H9FO2
C 0.20 -1.13 -0.30
C 2.29 -1.79 0.72
H -2.40 4.03 -0.16
C 2.23 -2.97 0.00
O -1.97 -0.57 -1.03
H 1.20 -4.20 -1.41
C -1.88 1.99 0.10
H 3.12 -1.61 1.39
H 0.17 1.58 0.28
H -2.84 1.59 -0.17
C -1.85 3.42 0.55
H -0.11 4.00 -0.07
C -0.80 1.21 0.00
C 1.19 -3.26 -0.87
C 1.26 -0.87 0.56
H 1.30 0.05 1.13
F 3.22 -3.86 0.15
C 0.17 -2.34 -1.01
O -0.55 3.93 0.78
H -2.37 3.50 1.51
C -0.94 -0.19 -0.48
H -0.66 -2.53 -1.66
SMILES: O=C(/C=C/CO)c1ccc(F)cc1

22
C10H9FO2
O 1.63 -3.25 -1.79
H -1.16 3.72 0.92
H 1.35 -3.08 -0.89
O 0.21 -1.79 0.14
F -2.23 3.10 3.18
H -0.00 2.10 -0.57
H -0.80 -1.04 2.23
C 0.95 -2.27 -2.56
H -0.12 -2.30 -2.36
H 1.11 -2.54 -3.60
H 2.14 -0.46 -3.05
C 1.21 -0.14 -1.22
C 0.36 -0.60 -0.11
C -1.60 2.23 2.38
C -0.41 1.76 0.37
H -1.97 0.60 3.72
C -0.31 0.42 0.75
H 1.65 0.85 -1.14
C -0.88 0.00 1.95
C -1.07 2.68 1.19
C -1.53 0.90 2.78
C 1.48 -0.89 -2.30
SMILES: O=C(/C=C\CO)c1ccc(F)cc1

17
C6H7ClO3
H -0.81 0.31 -1.13
H 3.00 -0.06 -1.58
C -0.87 0.33 1.00
C 2.20 0.58 -1.23
C -1.79 -1.85 0.32
H 1.98 1.46 -1.82
O -0.10 2.07 -0.44
C -1.57 -0.78 1.30
C -0.21 0.67 -0.30
H 0.70 2.32 0.04
H 1.19 -1.04 -0.14
C 1.16 0.01 -0.38
O 2.20 0.80 0.20
H -0.77 1.08 1.77
Cl -3.04 -3.00 0.84
O -1.23 -2.00 -0.72
H -2.03 -0.90 2.27
SMILES: O=C(Cl)/C=C\[C@@H](O)[C@H]1CO1

16
C5H7ClO3
H 0.20 -1.98 1.49
H -0.30 0.72 -1.52
O -2.01 -1.73 1.27
C 2.06 2.02 -1.11
H -0.44 -1.67 -0.75
C -1.57 -0.53 0.64
Cl 1.05 2.73 -2.41
C 1.49 0.85 -0.43
O 3.11 2.52 -0.86
C 0.31 0.30 -0.73
H -2.74 -1.52 1.86
C -0.25 -0.88 -0.01
H -1.41 0.26 1.37
H 2.12 0.44 0.34
O 0.67 -1.34 0.95
H -2.29 -0.20 -0.11
SMILES: O=C(Cl)/C=C/[C@@H](O)CO